**Calculated bonds broken and formed (isolated molecules, 298.15 K, bond dissociation enthalpies in kJ/mol, ±1.9 kJ/mol)**

FCC=NCS + hydrogen peroxide (OO) -> ON=CCF + OCS; broken N-C in FCC=NCS 290, O-O in hydrogen peroxide (OO) 210; formed N-O in ON=CCF 264, C-O in OCS 373; ΔH 500 - 637 = -137 kJ/mol